Distorted molecules, calculated positions (Å) and forces (eV/Å, ±0.009). Atoms in the order of the SMILES, hydrogens last

C#CN[C@H](C=O)C(=O)O

Energy above the relaxed shape: 4.779 eV

atom x y z Fx Fy Fz
C1 1.145 1.222 2.584 -10.456 -2.419 -14.571
C2 0.303 0.943 1.566 7.184 1.470 8.203
N3 -0.355 0.678 0.450 -1.353 2.508 -1.667
C4 0.365 -0.164 -0.668 -11.365 0.879 0.754
C5 -0.255 0.267 -1.945 -1.193 8.317 1.048
O6 -0.872 1.415 -2.071 1.837 -5.003 0.794
C7 -0.288 -1.560 -0.570 5.826 -6.595 -1.298
O8 0.313 -2.645 -1.180 -3.640 6.543 2.523
O9 -1.074 -1.789 0.423 -1.014 -1.999 -0.411
H10 1.651 1.264 3.349 4.674 0.466 7.552
H11 -0.840 1.676 0.237 1.316 -3.385 -0.808
H12 1.288 -0.153 -0.491 7.617 -0.125 0.706
H13 0.086 -0.160 -2.786 0.630 -2.243 -3.116
H14 -1.391 -1.035 0.890 -0.063 1.587 0.291

CSCCc1ccc(N)cc1

Energy above the relaxed shape: 9.015 eV

atom x y z Fx Fy Fz
C1 1.108 0.814 2.126 4.520 2.081 -0.511
S2 -0.096 2.025 2.213 -2.747 1.042 1.691
C3 -0.661 2.605 0.586 14.440 -4.547 2.578
C4 -1.270 1.810 -0.240 -7.580 -5.618 -5.550
C5 -0.705 0.401 -0.481 -3.821 -2.634 1.532
C6 -1.427 -0.708 0.131 9.720 1.753 -8.026
C7 -0.739 -1.944 -0.095 -8.451 2.473 5.477
C8 0.246 -2.124 -0.767 13.596 -0.559 -10.227
N9 1.073 -3.344 -0.974 -1.688 0.131 -2.397
C10 0.961 -0.984 -1.698 -11.789 -4.392 10.344
C11 0.324 0.072 -1.419 -2.043 8.728 -1.008
H12 2.112 1.283 1.726 -1.668 -0.678 0.071
H13 0.946 -0.027 1.534 -0.552 -1.653 -0.338
H14 1.465 0.710 3.154 -0.692 -0.799 0.021
H15 -0.950 3.431 0.789 -3.913 10.261 2.073
H16 0.617 2.757 0.184 -3.373 0.177 0.370
H17 -1.537 2.334 -1.178 0.621 -0.297 -0.073
H18 -2.392 1.752 0.182 1.929 -0.736 -0.717
H19 -2.023 -0.621 0.829 -6.219 0.998 6.396
H20 -1.085 -2.726 0.456 -1.126 -2.413 1.445
H21 0.330 -4.105 -0.910 1.817 0.627 -0.591
H22 1.499 -3.253 -2.072 -1.922 -0.854 4.064
H23 1.693 -1.142 -2.161 10.414 -2.319 -7.168
H24 0.500 1.011 -2.025 0.529 -0.770 0.544